Bonds broken and formed (calculated, gas phase, 298.15 K, bond dissociation enthalpies in kcal/mol, ±0.5 kcal/mol)

CC(C)CC(=O)OO + F → O=C(CF)OO + CCC: ΔH 20.8 kcal/mol
  broken: C-C in CC(C)CC(=O)OO 85.4, F-H in F 136.3
  formed: C-F in O=C(CF)OO 102.5, C-H in CCC 98.4